**Oxidation of the C(=O)-H group with hydrogen peroxide with OO by substituent (computed, gas phase, 298.15 K, ±0.8 kcal/mol)**

substituent,molecule,product,reaction enthalpy (kcal/mol)
H,CC(C)(C)CCC=O,CC(C)(C)CCC(=O)O + O,-88.7
aminomethyl,CC(C)(C)CC(C=O)CN,CC(C)(C)CC(CN)C(=O)O + O,-88.4
2-hydroxyethyl,CC(C)(C)CC(C=O)CCO,CC(C)(C)CC(CCO)C(=O)O + O,-88.3
ethynyl,C#CC(C=O)CC(C)(C)C,C#CC(CC(C)(C)C)C(=O)O + O,-87.3
phenoxy,CC(C)(C)CC(C=O)Oc1ccccc1,CC(C)(C)CC(Oc1ccccc1)C(=O)O + O,-87.1
bromo,CC(C)(C)CC(Br)C=O,CC(C)(C)CC(Br)C(=O)O + O,-86.8
chloro,CC(C)(C)CC(Cl)C=O,CC(C)(C)CC(Cl)C(=O)O + O,-86.8